Calculated reaction energies (isolated molecules, 298.15 K, from a machine-learned potential, ±0.02 eV)

| reaction | type | ΔH (eV) | ΔG (eV) |
| --- | --- | --- | --- |
| CC(C)(C)C#N + ClCl (chlorine) = CC(C)(C#N)CCl + Cl (hydrogen chloride) | chlorination of a saturated carbon | -1.157 | -1.164 |
| CC(C)(C)C#N + O (water) = CC(C)(C)C(N)=O | addition of water to the C≡N bond | -0.664 | -0.242 |
| CC(C)(C)C#N + C (methane) = CC (ethane) + CC(C)C#N | exchange of groups with methane | 0.220 | 0.141 |
| CC(C)(C)C#N + C (methane) = C#N (hydrogen cyanide) + CC(C)(C)C (neopentane) | exchange of groups with methane | 0.393 | 0.423 |
| CSSCCCO + ClCl (chlorine) = CSSCCC(O)Cl + Cl (hydrogen chloride) | chlorination of a saturated carbon | -1.501 | -1.429 |
| CSSCCCO = CSSCCC=O + [H][H] (hydrogen) | loss of hydrogen from the alcohol | 0.746 | 0.362 |
| CSSCCCO + ClCl (chlorine) = CSSCC(Cl)CO + Cl (hydrogen chloride) | chlorination of a saturated carbon | -1.350 | -1.300 |
| CSSCCCO + [H][H] (hydrogen) = CS (methanethiol) + OCCCS | cleavage of the disulfide with hydrogen | -0.158 | -0.310 |
| CC(Cl)N=[N+]=[N-] + ClCl (chlorine) = [N-]=[N+]=NC(Cl)CCl + Cl (hydrogen chloride) | chlorination of a saturated carbon | -1.088 | -1.063 |
| CC(Cl)N=[N+]=[N-] + [H][H] (hydrogen) = CC(N)Cl + N#N (nitrogen) | reduction of the azide with hydrogen | -3.520 | -3.591 |
| CC(Cl)N=[N+]=[N-] + ClCl (chlorine) = CC(Cl)(Cl)N=[N+]=[N-] + Cl (hydrogen chloride) | chlorination of a saturated carbon | -1.195 | -1.156 |
| CC(Cl)N=[N+]=[N-] + C (methane) = CC (ethane) + [N-]=[N+]=NCCl | exchange of groups with methane | 0.331 | 0.287 |
| C#CCC1CCOC1=O + ClCl (chlorine) = C#CCC1CC(Cl)OC1=O + Cl (hydrogen chloride) | chlorination of a saturated carbon | -1.354 | -1.323 |
| C#CCC1CCOC1=O + C (methane) = C#CC (propyne) + CC1CCOC1=O | exchange of groups with methane | 0.083 | 0.033 |
| C#CCC1CCOC1=O + [H][H] (hydrogen) = C=CCC1CCOC1=O | hydrogenation of the C#C bond to C=C | -1.746 | -1.358 |
| C#CCC1CCOC1=O + C (methane) = C#C (acetylene) + CCC1CCOC1=O | exchange of groups with methane | 0.298 | 0.304 |
| C=CC=C=O + O (water) = O=C=CCCO | addition of water to the C=C bond | -0.253 | 0.218 |
| C=CC=C=O + C (methane) = C=C (ethylene) + CC=C=O | exchange of groups with methane | 0.381 | 0.331 |
| C=CC=C=O + Cl (hydrogen chloride) = O=C=CCCCl | addition of hydrogen chloride to the C=C bond | -0.478 | -0.035 |
| C=CC=C=O + Br (hydrogen bromide) = CC(Br)C=C=O | addition of hydrogen bromide to the C=C bond | -0.661 | -0.209 |
| Fc1cccnc1S + O[N+](=O)[O-] (nitric acid) = O=[N+]([O-])c1ccc(F)c(S)n1 + O (water) | nitration of the aromatic ring with nitric acid | -1.193 | -1.136 |
| Fc1cccnc1S + ClCl (chlorine) = Fc1c(Cl)ccnc1S + Cl (hydrogen chloride) | chlorination of the aromatic ring | -1.146 | -1.125 |
| Fc1cccnc1S + ClCl (chlorine) = Fc1cc(Cl)cnc1S + Cl (hydrogen chloride) | chlorination of the aromatic ring | -1.186 | -1.168 |
| Fc1cccnc1S + O[N+](=O)[O-] (nitric acid) = O=[N+]([O-])c1ccnc(S)c1F + O (water) | nitration of the aromatic ring with nitric acid | -0.901 | -0.846 |